Proton affinities of CSc1cc(C(C)(C)C)cc(Br)n1 (calculated, gas phase, 298.15 K, from a machine-learned potential, ±2 kJ/mol)

| ion formed | atom | proton affinity (kJ/mol) |
| --- | --- | --- |
| CSc1cc(C(C)(C)C)cc(Br)[nH+]1 | N | 934.5 |
| C[SH+]c1cc(C(C)(C)C)cc(Br)n1 | S | 833.8 |